Conformers (computed, isolated molecules, atoms numbered as in the SMILES, hydrogens last, ±0.4 kJ/mol):

S[C@]12NCCCN(Cc3ccc4c(c3)CCC4)[C@@H]1CSCCN2:

conformer,shape,relative energy (kJ/mol)
1,H24-S1-C2-N3 -67°; C6-N7-C8-C9 -71°; N7-C8-C9-C10 144°,0.00
2,H24-S1-C2-N3 46°; C6-N7-C8-C9 61°; N7-C8-C9-C10 -122°,6.96
3,H24-S1-C2-N3 45°; C6-N7-C8-C9 61°; N7-C8-C9-C10 54°,7.31
4,H24-S1-C2-N3 -162°; C6-N7-C8-C9 60°; N7-C8-C9-C10 55°,9.65
5,H24-S1-C2-N3 -29°; C6-N7-C8-C9 -61°; N7-C8-C9-C10 -54°,19.77

CC(=O)O[C@@H]1C=C[C@H](c2ccc(C#N)cc2)C=C1:

conformer,shape,relative energy (kJ/mol)
1,C1-C2-O4-C5 -179°; C2-O4-C5-C6 -80°; C7-C8-C9-C10 -62°,0.00
2,C1-C2-O4-C5 180°; C2-O4-C5-C6 -80°; C7-C8-C9-C10 -62°,0.03
3,C1-C2-O4-C5 -178°; C2-O4-C5-C6 -79°; C7-C8-C9-C10 118°,1.06
4,C1-C2-O4-C5 178°; C2-O4-C5-C6 65°; C7-C8-C9-C10 -62°,5.44

N#CCC1=C[C@H](B(O)O)C1:

conformer,shape,relative energy (kJ/mol)
1,C2-C3-C4-C5 -2°; C5-C6-B7-O8 -91°; C6-B7-O8-H15 176°; C6-B7-O9-H16 2°,0.00
2,C2-C3-C4-C5 -124°; C5-C6-B7-O8 156°; C6-B7-O8-H15 -3°; C6-B7-O9-H16 4°,8.67
3,C2-C3-C4-C5 -178°; C5-C6-B7-O8 -112°; C6-B7-O8-H15 -1°; C6-B7-O9-H16 -180°,9.14
4,C2-C3-C4-C5 -127°; C5-C6-B7-O8 -86°; C6-B7-O8-H15 177°; C6-B7-O9-H16 -177°,13.15
5,C2-C3-C4-C5 125°; C5-C6-B7-O8 155°; C6-B7-O8-H15 177°; C6-B7-O9-H16 -176°,14.20

CSCOC(=O)/C=C/c1ccc(C(F)(F)F)cc1:

conformer,shape,relative energy (kJ/mol)
1,C1-S2-C3-O4 78°; S2-C3-O4-C5 -99°; C3-O4-C5-O6 -1°; O4-C5-C7-C8 178°; C7-C8-C9-C10 -9°,0.00
2,C1-S2-C3-O4 76°; S2-C3-O4-C5 -101°; C3-O4-C5-O6 -3°; O4-C5-C7-C8 -5°; C7-C8-C9-C10 -1°,2.13
3,C1-S2-C3-O4 -70°; S2-C3-O4-C5 -179°; C3-O4-C5-O6 0°; O4-C5-C7-C8 180°; C7-C8-C9-C10 2°,2.66
4,C1-S2-C3-O4 -71°; S2-C3-O4-C5 174°; C3-O4-C5-O6 0°; O4-C5-C7-C8 -4°; C7-C8-C9-C10 -8°,4.88

CSCOC(=O)/C=C\c1ccc(C(F)(F)F)cc1:

conformer,shape,relative energy (kJ/mol)
1,C1-S2-C3-O4 -70°; S2-C3-O4-C5 -92°; C3-O4-C5-O6 -4°; O4-C5-C7-C8 -56°; C7-C8-C9-C10 -40°,0.00
2,C1-S2-C3-O4 -70°; S2-C3-O4-C5 -92°; C3-O4-C5-O6 -4°; O4-C5-C7-C8 -55°; C7-C8-C9-C10 141°,0.37
3,C1-S2-C3-O4 72°; S2-C3-O4-C5 82°; C3-O4-C5-O6 5°; O4-C5-C7-C8 172°; C7-C8-C9-C10 146°,5.38
4,C1-S2-C3-O4 67°; S2-C3-O4-C5 172°; C3-O4-C5-O6 -6°; O4-C5-C7-C8 -47°; C7-C8-C9-C10 -45°,5.76
5,C1-S2-C3-O4 -77°; S2-C3-O4-C5 99°; C3-O4-C5-O6 1°; O4-C5-C7-C8 178°; C7-C8-C9-C10 -147°,6.78

CN(Cc1cccs1)C(=O)Cc1ccco1:

conformer,shape,relative energy (kJ/mol)
1,C1-N2-C3-C4 -76°; N2-C3-C4-C5 100°; C1-N2-C9-O10 166°; N2-C9-C11-C12 74°; C9-C11-C12-C13 28°,0.00
2,C1-N2-C3-C4 76°; N2-C3-C4-C5 -101°; C1-N2-C9-O10 -166°; N2-C9-C11-C12 -77°; C9-C11-C12-C13 -22°,0.03
3,C1-N2-C3-C4 83°; N2-C3-C4-C5 88°; C1-N2-C9-O10 -170°; N2-C9-C11-C12 -73°; C9-C11-C12-C13 -21°,0.26
4,C1-N2-C3-C4 -68°; N2-C3-C4-C5 -32°; C1-N2-C9-O10 -2°; N2-C9-C11-C12 -80°; C9-C11-C12-C13 -69°,3.79
5,C1-N2-C3-C4 -73°; N2-C3-C4-C5 -73°; C1-N2-C9-O10 168°; N2-C9-C11-C12 69°; C9-C11-C12-C13 -142°,6.09